## Dissociation curves (computed, isolated molecules, molecules kept rigid in the shapes that they have in contact, zero with the same shapes far apart, from a machine-learned potential, ±0.1 kcal/mol)

### C[C@@H](N)CO and chloroform, ClC(Cl)Cl, C···Cl

distance (Å),energy (kcal/mol)
3.39,-2.8
3.59,-5.3
3.79,-5.9
3.99,-5.6
4.19,-4.9
4.49,-3.8
4.79,-2.8
5.29,-1.7
5.79,-1.1
6.79,-0.5
7.79,-0.3
9.79,-0.1

### OCCCS and hydrogen cyanide, C#N, O···H

distance (Å),energy (kcal/mol)
1.56,-2.7
1.76,-6.0
1.96,-6.8
2.16,-6.4
2.36,-5.6
2.66,-4.4
2.96,-3.4
3.46,-2.3
3.96,-1.6
4.96,-0.8
5.96,-0.5
7.96,-0.2